Enthalpies of isomers, calculated (isolated molecules, 298.15 K)

**C8H11F3O3 (±3 kJ/mol)**

isomer: relative enthalpy (kJ/mol)
C=C[C@H](O/C=C\CCO)OC(F)(F)F: 0
C=C[C@H](CCO)O/C=C\OC(F)(F)F: 16
C=CO[C@H](/C=C/COC)OC(F)(F)F: 39

**C3H5Br2NO (±1.4 kJ/mol)**

NC(=O)[C@H](Br)CBr: 0
O=C(CBr)NCBr: 21
O=CN(CBr)CBr: 53

**C11H14O3S (±1 kJ/mol)**

CS(=O)(=O)[C@H]1CO[C@@H](c2ccccc2)C1: 0
CS(=O)(=O)[C@H]1CO[C@H](c2ccccc2)C1: 2

**C15H17F3N2O3 (±1.4 kJ/mol)**

C[C@H]1CC[C@H]2CO[C@]21Cc1cc2c(nn1)[C@@H](OC(F)(F)F)CO2: 0
C[C@H]1CC[C@@H]2CO[C@]21Cc1cc2c(nn1)[C@H](OC(F)(F)F)CO2: 146
C[C@H]1CC[C@H]2CO[C@@]21Cc1cc2c(nn1)[C@H](OC(F)(F)F)CO2: 148
C[C@H]1CC[C@H]2CO[C@@]21Cc1cc2c(nn1)[C@@H](OC(F)(F)F)CO2: 151

**C9H18N2OS (±1 kJ/mol)**

CS[C@H]1CC[C@H](N(C)CC(N)=O)C1: 0
CS[C@H]1CC[C@@H](N(C)CC(N)=O)C1: 0

**C12H15NO (±1 kJ/mol)**

COc1ccc(/C=N/CC2CC2)cc1: 0
COc1ccc(/C=N\CC2CC2)cc1: 25

**C8H12O3S (±0.9 kJ/mol)**

C=CO[C@H](/C=C/[S@@](C)=O)[C@H]1CO1: 0
C=CO[C@H](/C=C/[S@@](C)=O)[C@@H]1CO1: 1
C=CO[C@H](/C=C/[S@](C)=O)[C@@H]1CO1: 2
C=CO[C@H](/C=C\[S@](C)=O)[C@@H]1CO1: 13

**C9H18Si2 (±0.9 kJ/mol)**

C[Si](C)(C)[C@@H]1C=C[C@H]([SiH3])C=C1: 0
C[Si](C)(C)[C@@H]1C=C[C@@H]([SiH3])C=C1: 3